Geometry, computed (gas phase, Å, at the energy minimum)

O=C(N[C@H]1CS[C@H](O)[C@@H](Cl)C1)N[C@@H]1CCCCO1, C11H19ClN2O3S:

Rotational constants (GHz): 1.009, 0.114, 0.109

37
C11H19ClN2O3S
O -0.6856 -1.3566 0.1186
C -0.4616 -0.1637 0.2477
N 0.3914 0.3355 1.2104
C 1.2613 -0.5965 1.9027
C 2.3948 -1.1109 1.0064
S 3.7351 0.0952 0.9444
C 4.2845 -0.1177 2.6695
O 5.2378 -1.1427 2.8150
C 3.1265 -0.4824 3.5967
Cl 3.5250 0.0680 5.2546
C 1.7918 0.0947 3.1665
N -1.0347 0.7889 -0.5526
C -2.1466 0.4081 -1.3983
C -1.6969 -0.2040 -2.7107
C -2.9137 -0.4549 -3.5950
C -3.7186 0.8320 -3.7387
C -4.0311 1.4042 -2.3679
O -2.8477 1.6155 -1.6083
H 0.8051 1.2336 1.0127
H 0.6456 -1.4524 2.1756
H 2.7936 -2.0584 1.3688
H 2.0294 -1.2697 -0.0056
H 4.6932 0.8526 2.9582
H 5.9597 -0.9705 2.2056
H 3.0833 -1.5681 3.6600
H 1.9233 1.1624 2.9802
H 1.0692 -0.0062 3.9730
H -1.1072 1.7278 -0.1950
H -2.7895 -0.3052 -0.8649
H -1.1550 -1.1245 -2.4981
H -1.0130 0.5003 -3.1890
H -2.6063 -0.8318 -4.5698
H -3.5400 -1.2263 -3.1380
H -4.6517 0.6555 -4.2759
H -3.1434 1.5678 -4.3044
H -4.5144 2.3757 -2.4364
H -4.6938 0.7245 -1.8179

O=C(N[C@H]1CS[C@@H](O)[C@H](Cl)C1)N[C@@H]1CCCCO1, C11H19ClN2O3S:

Rotational constants (GHz): 0.601, 0.168, 0.161

37
C11H19ClN2O3S
O -1.8112 -0.0229 2.4141
C -0.7468 0.0873 1.8381
N -0.0263 1.2665 1.8504
C 0.8342 1.6815 0.7532
C 0.0518 1.8300 -0.5506
S 1.1462 2.1927 -1.9420
C 1.9239 3.6792 -1.2764
O 1.0228 4.7617 -1.1553
C 2.5056 3.4990 0.1224
Cl 3.9294 2.4217 0.0391
C 1.5018 2.9920 1.1446
N -0.1316 -0.9687 1.1946
C -0.9449 -2.0063 0.6479
C -0.1603 -3.2921 0.4704
C -1.0227 -4.3468 -0.2166
C -1.6166 -3.7858 -1.5032
C -2.3205 -2.4742 -1.2098
O -1.4302 -1.5416 -0.6119
H -0.5728 2.0007 2.2744
H 1.6230 0.9389 0.6147
H -0.6949 2.6181 -0.4463
H -0.4607 0.9021 -0.8072
H 2.7331 3.9071 -1.9737
H 0.5094 4.8020 -1.9663
H 2.8891 4.4661 0.4396
H 2.0016 2.8718 2.1049
H 0.7351 3.7641 1.2545
H 0.6967 -0.7645 0.6619
H -1.7914 -2.1508 1.3242
H 0.7207 -3.0748 -0.1409
H 0.1839 -3.6362 1.4454
H -0.4378 -5.2443 -0.4157
H -1.8343 -4.6375 0.4564
H -0.8239 -3.6029 -2.2316
H -2.3212 -4.4903 -1.9476
H -3.1722 -2.6432 -0.5389
H -2.6881 -1.9995 -2.1167

O=C(N[C@H]1CS[C@]2(CCO)CN[C@@H]2C1)c1cccc(NO)c1, C15H21N3O3S:

Rotational constants (GHz): 0.581, 0.127, 0.119

43
C15H21N3O3S
O -0.4954 -2.7077 -1.3141
C 0.1326 -1.6991 -1.0331
N -0.4479 -0.4761 -0.8860
C -1.8935 -0.3584 -0.8048
C -2.3472 -0.5039 0.6753
S -3.3290 0.8689 1.3326
C -2.3599 2.2868 0.7550
C -1.3522 2.8125 1.7718
C -0.3487 1.8202 2.3132
O 0.5127 1.3797 1.2569
C -3.2503 3.4253 0.1988
N -2.4272 3.4587 -1.0323
C -1.8129 2.1527 -0.6975
C -2.3463 0.9491 -1.4476
C 1.6188 -1.7326 -0.8224
C 2.4126 -0.5858 -0.8204
C 3.7816 -0.7036 -0.5984
C 4.3547 -1.9464 -0.3762
C 3.5572 -3.0927 -0.3833
N 4.1656 -4.3280 -0.0702
O 3.4579 -5.4254 -0.6284
C 2.1918 -2.9855 -0.6131
H 0.0671 0.2099 -0.3517
H -2.2922 -1.1962 -1.3706
H -1.4696 -0.6602 1.3000
H -2.9889 -1.3756 0.7918
H -1.9087 3.2053 2.6268
H -0.8189 3.6514 1.3154
H 0.2451 2.3055 3.0901
H -0.8698 0.9688 2.7591
H 1.2249 0.8643 1.6425
H -4.2843 3.1126 0.0497
H -3.2283 4.3572 0.7651
H -2.9649 3.4460 -1.8894
H -0.7255 2.1888 -0.7594
H -3.4376 0.9803 -1.4548
H -1.9968 0.9715 -2.4810
H 1.9883 0.3873 -1.0244
H 4.4075 0.1775 -0.6127
H 5.4195 -2.0324 -0.1998
H 5.0936 -4.3751 -0.4702
H 3.2030 -5.9353 0.1438
H 1.5615 -3.8599 -0.6464

O=C(N[C@H]1CS[C@H]2CCCCCC[C@H]2C1)C1CCCCC1, C18H31NOS:

Rotational constants (GHz): 0.801, 0.102, 0.098

52
C18H31NOS
O 1.8693 -0.6623 2.7380
C 1.7957 -1.1914 1.6390
N 0.8232 -0.8652 0.7479
C -0.1218 0.1995 1.0180
C 0.5072 1.5833 0.8131
S 0.4232 2.0721 -0.9172
C -1.3973 2.2233 -1.0732
C -1.7533 1.9812 -2.5493
C -2.4297 3.1792 -3.2124
C -3.6186 3.7731 -2.4597
C -4.6931 2.7773 -2.0126
C -4.5418 2.1854 -0.6048
C -3.5905 0.9993 -0.4142
C -2.1310 1.3061 -0.0642
C -1.3636 0.0013 0.1471
C 2.7595 -2.2754 1.2033
C 4.1974 -1.7596 1.2807
C 5.1972 -2.8562 0.9309
C 5.0130 -4.0754 1.8278
C 3.5820 -4.5962 1.7518
C 2.5800 -3.5023 2.1018
H 0.8909 -1.2154 -0.1914
H -0.3881 0.1156 2.0727
H 0.0114 2.3326 1.4300
H 1.5552 1.5616 1.1044
H -1.6373 3.2557 -0.8200
H -0.8513 1.7402 -3.1135
H -2.3939 1.1031 -2.6340
H -1.6867 3.9669 -3.3603
H -2.7599 2.8757 -4.2090
H -3.2726 4.3303 -1.5854
H -4.0771 4.5158 -3.1148
H -5.6526 3.2968 -2.0305
H -4.7796 1.9657 -2.7422
H -4.2735 2.9856 0.0924
H -5.5327 1.8456 -0.2980
H -3.9685 0.4013 0.4184
H -3.6419 0.3429 -1.2871
H -2.1543 1.8385 0.8925
H -1.0650 -0.3863 -0.8323
H -2.0061 -0.7514 0.6056
H 2.5411 -2.5639 0.1687
H 4.3219 -0.9025 0.6155
H 4.3712 -1.4042 2.2986
H 5.0598 -3.1542 -0.1132
H 6.2140 -2.4712 1.0176
H 5.2372 -3.7960 2.8614
H 5.7172 -4.8609 1.5497
H 3.3847 -4.9581 0.7376
H 3.4503 -5.4471 2.4216
H 1.5580 -3.8770 2.0165
H 2.7211 -3.1826 3.1368

O=C(N[C@H]1CS[C@H]2CCCCCC[C@@H]2C1)C1CCCCC1, C18H31NOS:

Rotational constants (GHz): 0.564, 0.134, 0.122

52
C18H31NOS
O 3.0072 2.0472 0.7828
C 2.4681 0.9656 0.6106
N 1.3471 0.6256 1.3081
C 0.4968 -0.5329 1.1179
C -0.2154 -0.8483 2.4290
S -1.3362 0.4704 2.9436
C -2.3750 0.5076 1.4480
C -3.4985 1.5277 1.6847
C -4.8944 1.0321 1.3037
C -5.1928 0.7622 -0.1725
C -4.4088 -0.3948 -0.8107
C -3.1949 0.0264 -1.6461
C -2.2939 1.1096 -1.0584
C -1.5066 0.7886 0.2155
C -0.5105 -0.3468 -0.0219
C 3.0603 -0.0805 -0.3168
C 3.8418 0.5775 -1.4496
C 4.4981 -0.4712 -2.3408
C 5.4053 -1.3923 -1.5324
C 4.6359 -2.0514 -0.3931
C 3.9725 -1.0077 0.4984
H 0.9857 1.3592 1.9012
H 1.1321 -1.3893 0.8861
H 0.5076 -0.9764 3.2335
H -0.7841 -1.7735 2.3228
H -2.8058 -0.4928 1.3717
H -3.5285 1.7794 2.7472
H -3.2641 2.4583 1.1634
H -5.0924 0.1148 1.8671
H -5.6154 1.7696 1.6634
H -6.2586 0.5375 -0.2388
H -5.0468 1.6762 -0.7547
H -5.0743 -0.9518 -1.4723
H -4.1150 -1.1029 -0.0343
H -3.5658 0.4118 -2.5991
H -2.6049 -0.8593 -1.8934
H -1.5594 1.3830 -1.8207
H -2.8861 2.0103 -0.8902
H -0.9326 1.6926 0.4466
H 0.0398 -0.1523 -0.9463
H -1.0512 -1.2883 -0.1638
H 2.2608 -0.6856 -0.7550
H 3.1773 1.2173 -2.0326
H 4.5985 1.2306 -1.0127
H 5.0653 0.0181 -3.1336
H 3.7240 -1.0710 -2.8306
H 6.2293 -0.8062 -1.1150
H 5.8492 -2.1518 -2.1775
H 3.8670 -2.7086 -0.8119
H 5.2997 -2.6802 0.2022
H 4.7372 -0.3918 0.9798
H 3.4053 -1.4911 1.2972